Isomers, computed (gas phase, 298.15 K):

C9H8O (±0.2 kcal/mol):

isomer: relative enthalpy (kcal/mol)
C#CC/C=C/C(=O)CC#C: 0.0
C#CC/C=C\C(=O)CC#C: 1.9

C8H12O2SSi (±0.5 kcal/mol):

C[Si](C)(C)c1ccc(C(=O)O)s1: 0.0
C[S@](=O)CO[SiH2]c1ccccc1: 39.1
CS(=O)(=O)c1cccc(C[SiH3])c1: 50.2

C8H18 (±0.4 kcal/mol):

CC(C)(C)C(C)(C)C: 0.0
CCCC(C)(C)CC: 0.5
CC[C@H](C)CC(C)C: 0.9
CCC(C)(C)C(C)C: 1.2
CC[C@H](C)C(C)(C)C: 1.3
CCCC[C@H](C)CC: 2.3

C9H11N9O5S (±0.3 kcal/mol):

C=Cc1[nH]cc(NS(=O)(=O)/C(=N/O)n2nnnc2[N+](=O)[O-])c1CN: 0.0
C=Cc1[nH]cc(NS(=O)(=O)/C(=N\O)n2nnnc2[N+](=O)[O-])c1CN: 1.7

C5H5F3N2O3 (±0.2 kcal/mol):

N[C@H]1C(=O)NC(=O)[C@@H]1OC(F)(F)F: 0.0
N[C@H]1C(=O)NC(=O)[C@H]1OC(F)(F)F: 2.3

C6H9NO (±0.18 kcal/mol):

C#C[C@H]1CO[C@@H](N)C1: 0.0
C#C[C@H]1CO[C@H](N)C1: 0.2

C7H9F3O3 (±0.2 kcal/mol):

CC(=O)O[C@H]1C[C@H](C(F)(F)F)CO1: 0.0
CC(=O)O[C@H]1C[C@@H](C(F)(F)F)CO1: 0.2

C13H22ClNO3S (±0.3 kcal/mol):

C=C[C@H]1CCOC[C@@H]2NCC[C@](Cl)(S(C)(=O)=O)C[C@H]12: 0.0
C=C[C@H]1CCOC[C@H]2NCC[C@](Cl)(S(C)(=O)=O)C[C@H]12: 0.3
C=C[C@H]1CCOC[C@H]2NCC[C@](Cl)(S(C)(=O)=O)C[C@@H]12: 1.4
C=C[C@H]1CCOC[C@H]2NCC[C@@](Cl)(S(C)(=O)=O)C[C@@H]12: 1.4